**Enthalpies of homolysis, calculated (gas phase, 298.15 K, from a machine-learned potential, ±0.5 kcal/mol)**

CN(c1nncs1)C1CC(C(=O)NC2CCCCC2P(C)C)C1

bond: radicals formed, enthalpy of homolysis (kcal/mol)
C-N: [CH3] + CP(C)C1CCCCC1NC(=O)C1CC([N]c2nncs2)C1, 73.5
C-N: C[N]C1CC(C(=O)NC2CCCCC2P(C)C)C1 + [c]1nncs1, 101.3
C-N: C[N]c1nncs1 + CP(C)C1CCCCC1NC(=O)C1C[CH]C1, 77.1
C-C: CN(c1nncs1)C1C[CH]C1 + CP(C)C1CCCCC1N[C]=O, 90.0
C-N: CN(c1nncs1)C1CC([C]=O)C1 + CP(C)C1CCCCC1[NH], 98.7
C-N: CN(c1nncs1)C1CC(C([NH])=O)C1 + CP(C)C1[CH]CCCC1, 97.6
C-P: CN(c1nncs1)C1CC(C(=O)NC2[CH]CCCC2)C1 + C[P]C, 71.9
C-P: C[P]C1CCCCC1NC(=O)C1CC(N(C)c2nncs2)C1 + [CH3], 74.3
C-H: [CH2]N(c1nncs1)C1CC(C(=O)NC2CCCCC2P(C)C)C1 + [H], 94.4
C-H: CN(c1nn[c]s1)C1CC(C(=O)NC2CCCCC2P(C)C)C1 + [H], 112.8
C-H: CN([C]1CC(C(=O)NC2CCCCC2P(C)C)C1)c1nncs1 + [H], 91.9
C-H: CN(c1nncs1)C1[CH]C(C(=O)NC2CCCCC2P(C)C)C1 + [H], 100.0
C-H: CN(c1nncs1)C1C[C](C(=O)NC2CCCCC2P(C)C)C1 + [H], 95.6
N-H: CN(c1nncs1)C1CC(C(=O)[N]C2CCCCC2P(C)C)C1 + [H], 106.5
C-H: CN(c1nncs1)C1CC(C(=O)N[C]2CCCCC2P(C)C)C1 + [H], 94.8
C-H: CN(c1nncs1)C1CC(C(=O)NC2[CH]CCCC2P(C)C)C1 + [H], 100.2
C-H: CN(c1nncs1)C1CC(C(=O)NC2C[CH]CCC2P(C)C)C1 + [H], 98.3
C-H: CN(c1nncs1)C1CC(C(=O)NC2CC[CH]CC2P(C)C)C1 + [H], 98.9
C-H: CN(c1nncs1)C1CC(C(=O)NC2CCC[CH]C2P(C)C)C1 + [H], 98.0
C-H: CN(c1nncs1)C1CC(C(=O)NC2CCCC[C]2P(C)C)C1 + [H], 94.5
C-H: [CH2]P(C)C1CCCCC1NC(=O)C1CC(N(C)c2nncs2)C1 + [H], 97.3

CC(=O)Nc1cccc(S)n1

C-C: [CH3] + O=[C]Nc1cccc(S)n1, 88.7
C-N: C[C]=O + [NH]c1cccc(S)n1, 86.5
C-N: CC([NH])=O + Sc1ccc[c]n1, 111.2
C-S: CC(=O)Nc1ccc[c]n1 + [SH], 85.3
C-H: [CH2]C(=O)Nc1cccc(S)n1 + [H], 98.0
N-H: CC(=O)[N]c1cccc(S)n1 + [H], 103.6
C-H: CC(=O)Nc1[c]ccc(S)n1 + [H], 115.0
C-H: CC(=O)Nc1c[c]cc(S)n1 + [H], 112.5
C-H: CC(=O)Nc1cc[c]c(S)n1 + [H], 114.8
S-H: CC(=O)Nc1cccc([S])n1 + [H], 85.2

NCCNc1cccc(Cl)c1

C-N: [NH2] + [CH2]CNc1cccc(Cl)c1, 87.9
C-C: [CH2]N + [CH2]Nc1cccc(Cl)c1, 75.8
C-N: [CH2]CN + [NH]c1cccc(Cl)c1, 76.5
C-N: [NH]CCN + Clc1c[c]ccc1, 101.9
C-Cl: NCCNc1c[c]ccc1 + [Cl], 97.1
N-H: [NH]CCNc1cccc(Cl)c1 + [H], 100.3
C-H: N[CH]CNc1cccc(Cl)c1 + [H], 92.4
C-H: NC[CH]Nc1cccc(Cl)c1 + [H], 90.1
N-H: NCC[N]c1cccc(Cl)c1 + [H], 89.7
C-H: NCCNc1[c]ccc(Cl)c1 + [H], 113.3
C-H: NCCNc1c[c]cc(Cl)c1 + [H], 112.4
C-H: NCCNc1cc[c]c(Cl)c1 + [H], 115.3
C-H: NCCNc1[c]c(Cl)ccc1 + [H], 114.2

C=CC(NC=CP(C)C)C(F)F

C-C: [CH]=C + CP(C)C=CN[CH]C(F)F, 90.5
C-N: C=C[CH]C(F)F + CP(C)C=C[NH], 57.3
C-N: C=CC([NH])C(F)F + [CH]=CP(C)C, 101.4
C-P: [CH]=CNC(C=C)C(F)F + C[P]C, 89.1
C-P: C=CC(NC=C[P]C)C(F)F + [CH3], 69.3
C-C: C=C[CH]NC=CP(C)C + F[CH]F, 71.9
C-F: C=CC([CH]F)NC=CP(C)C + [F], 122.1
C-H: [CH]=CC(NC=CP(C)C)C(F)F + [H], 111.8
C-H: C=[C]C(NC=CP(C)C)C(F)F + [H], 109.4
C-H: C=C[C](NC=CP(C)C)C(F)F + [H], 77.9
N-H: C=CC([N]C=CP(C)C)C(F)F + [H], 86.1
C-H: C=CC(N[C]=CP(C)C)C(F)F + [H], 106.9
C-H: C=CC(NC=[C]P(C)C)C(F)F + [H], 102.4
C-H: [CH2]P(C)C=CNC(C=C)C(F)F + [H], 98.2
C-H: C=CC(NC=CP(C)C)[C](F)F + [H], 102.0

CCC(=O)COP(=O)(O)O

C-C: [CH3] + [CH2]C(=O)COP(=O)(O)O, 85.0
C-C: [CH2]C + O=[C]COP(=O)(O)O, 87.8
C-C: CC[C]=O + [CH2]OP(=O)(O)O, 86.5
C-O: [CH2]C(=O)CC + [O]P(=O)(O)O, 89.6
O-P: CCC(=O)C[O] + O=[P](O)O, 115.6
O-P: CCC(=O)CO[P](=O)O + [OH], 125.6
C-H: [CH2]CC(=O)COP(=O)(O)O + [H], 102.2
C-H: C[CH]C(=O)COP(=O)(O)O + [H], 91.1
C-H: CCC(=O)[CH]OP(=O)(O)O + [H], 89.7
O-H: CCC(=O)COP([O])(=O)O + [H], 117.1

c1coc(C2CCCO2)c1

C-C: [c]1ccco1 + [CH]1CCCO1, 106.5
C-H: [c]1coc(C2CCCO2)c1 + [H], 119.6
C-H: [c]1ccc(C2CCCO2)o1 + [H], 119.7
C-H: c1coc([C]2CCCO2)c1 + [H], 80.7
C-H: [CH]1CCOC1c1ccco1 + [H], 99.4
C-H: [CH]1COC(c2ccco2)C1 + [H], 98.5
C-H: [CH]1CCC(c2ccco2)O1 + [H], 94.0
C-H: [c]1ccoc1C1CCCO1 + [H], 120.3

C#CCC=CC(OC=C)N(C)C

C-C: [C]#C + [CH2]C=CC(OC=C)N(C)C, 110.5
C-C: C#C[CH2] + [CH]=CC(OC=C)N(C)C, 90.1
C-C: [CH]=CCC#C + C=CO[CH]N(C)C, 96.7
C-O: C#CCC=C[CH]N(C)C + C=C[O], 49.4
C-O: C#CCC=CC([O])N(C)C + [CH]=C, 100.6
C-N: C#CCC=C[CH]OC=C + C[N]C, 67.4
C-N: C#CCC=CC([N]C)OC=C + [CH3], 82.6
C-H: [C]#CCC=CC(OC=C)N(C)C + [H], 133.4
C-H: C#C[CH]C=CC(OC=C)N(C)C + [H], 78.8
C-H: C#CC[C]=CC(OC=C)N(C)C + [H], 110.4
C-H: C#CCC=[C]C(OC=C)N(C)C + [H], 110.6
C-H: C#CCC=C[C](OC=C)N(C)C + [H], 84.2
C-H: C#CCC=CC(O[C]=C)N(C)C + [H], 107.5
C-H: [CH]=COC(C=CCC#C)N(C)C + [H], 113.1
C-H: C#CCC=CC(OC=C)N([CH2])C + [H], 94.2